Reaction enthalpies from bond strengths (calculated, gas phase, 298.15 K, bond dissociation enthalpies in kJ/mol, machine-learned potential, ±2 kJ/mol)

Fc1coc(C2CC2)n1 + hydrogen chloride (Cl) -> Fc1nc(C2CC2)oc1Cl + hydrogen ([H][H]): ΔH 84.6 kJ/mol
  broken: C-H in Fc1coc(C2CC2)n1 517.2, Cl-H in hydrogen chloride (Cl) 431.1
  formed: C-Cl in Fc1nc(C2CC2)oc1Cl 428.3, H-H in hydrogen ([H][H]) 435.4

Fc1coc(Cl)n1 + hydrogen chloride (Cl) -> Fc1nc(Cl)oc1Cl + hydrogen ([H][H]): ΔH 87.4 kJ/mol
  broken: C-H in Fc1coc(Cl)n1 518.9, Cl-H in hydrogen chloride (Cl) 431.1
  formed: C-Cl in Fc1nc(Cl)oc1Cl 427.2, H-H in hydrogen ([H][H]) 435.4